Computed conformers (gas phase, atoms numbered as in the SMILES, hydrogens last, from a machine-learned potential, ±0.1 kcal/mol)

OCC/C=C/C=C\[SiH3]

conformer	shape	energy above the lowest (kcal/mol)
1	H9-O1-C2-C3 -51°; O1-C2-C3-C4 64°; C2-C3-C4-C5 -108°; C4-C5-C6-C7 -180°	0.00
2	H9-O1-C2-C3 51°; O1-C2-C3-C4 -64°; C2-C3-C4-C5 109°; C4-C5-C6-C7 -178°	0.01
3	H9-O1-C2-C3 -176°; O1-C2-C3-C4 63°; C2-C3-C4-C5 121°; C4-C5-C6-C7 178°	0.97
4	H9-O1-C2-C3 -54°; O1-C2-C3-C4 67°; C2-C3-C4-C5 13°; C4-C5-C6-C7 -180°	1.20
5	H9-O1-C2-C3 -179°; O1-C2-C3-C4 -176°; C2-C3-C4-C5 -116°; C4-C5-C6-C7 179°	1.25

OCC/C=C\C=C/[SiH3]

conformer	shape	energy above the lowest (kcal/mol)
1	H9-O1-C2-C3 -56°; O1-C2-C3-C4 64°; C2-C3-C4-C5 -98°; C4-C5-C6-C7 -177°	0.00
2	H9-O1-C2-C3 176°; O1-C2-C3-C4 -62°; C2-C3-C4-C5 -119°; C4-C5-C6-C7 179°	1.50
3	H9-O1-C2-C3 -70°; O1-C2-C3-C4 59°; C2-C3-C4-C5 96°; C4-C5-C6-C7 179°	1.50
4	H9-O1-C2-C3 176°; O1-C2-C3-C4 -62°; C2-C3-C4-C5 -118°; C4-C5-C6-C7 -179°	1.52
5	H9-O1-C2-C3 -63°; O1-C2-C3-C4 178°; C2-C3-C4-C5 105°; C4-C5-C6-C7 179°	1.63

OCC/C=C\C=C\[SiH3]

conformer	shape	energy above the lowest (kcal/mol)
1	H9-O1-C2-C3 -56°; O1-C2-C3-C4 65°; C2-C3-C4-C5 -96°; C4-C5-C6-C7 180°	0.00
2	H9-O1-C2-C3 67°; O1-C2-C3-C4 -59°; C2-C3-C4-C5 -84°; C4-C5-C6-C7 179°	1.46
3	H9-O1-C2-C3 -176°; O1-C2-C3-C4 62°; C2-C3-C4-C5 119°; C4-C5-C6-C7 -180°	1.47
4	H9-O1-C2-C3 70°; O1-C2-C3-C4 -60°; C2-C3-C4-C5 -99°; C4-C5-C6-C7 -179°	1.52
5	H9-O1-C2-C3 65°; O1-C2-C3-C4 -179°; C2-C3-C4-C5 -106°; C4-C5-C6-C7 179°	1.66

OCC[C@H]1C[C@H]2CN[C@H]3CCCC[C@@]123

conformer	shape	energy above the lowest (kcal/mol)
1	H15-O1-C2-C3 177°; O1-C2-C3-C4 -65°; C2-C3-C4-C5 175°; N8 on C9 axial; C4 on C14 axial; C6 on C14 equatorial	0.00
2	H15-O1-C2-C3 64°; O1-C2-C3-C4 60°; C2-C3-C4-C5 65°; N8 on C9 axial; C4 on C14 axial; C6 on C14 equatorial	0.21
3	H15-O1-C2-C3 -61°; O1-C2-C3-C4 179°; C2-C3-C4-C5 173°; N8 on C9 axial; C4 on C14 axial; C6 on C14 equatorial	0.32
4	H15-O1-C2-C3 69°; O1-C2-C3-C4 -69°; C2-C3-C4-C5 175°; N8 on C9 axial; C4 on C14 axial; C6 on C14 equatorial	0.47
5	H15-O1-C2-C3 62°; O1-C2-C3-C4 178°; C2-C3-C4-C5 65°; N8 on C9 axial; C4 on C14 axial; C6 on C14 equatorial	0.51